Computed proton affinities (isolated molecules, 298.15 K, ±2 kJ/mol)

CC(=O)OCC=CC(=O)CC#N:

ion formed,atom,proton affinity (kJ/mol)
CC(=[OH+])OCC=CC(=O)CC#N,O,857
CC(=O)OCC=CC(=[OH+])CC#N,O,821
CC(=O)OCC=CC(=O)CC#[NH+],N,798

CC(=O)OCC=CC(=O)CC(C)(C)C:

ion formed,atom,proton affinity (kJ/mol)
CC(=O)OCC=CC(=[OH+])CC(C)(C)C,O,910

CC(=O)OCC=CC(=O)CC(F)(F)F:

ion formed,atom,proton affinity (kJ/mol)
CC(=[OH+])OCC=CC(=O)CC(F)(F)F,O,871
CC(=O)OCC=CC(=[OH+])CC(F)(F)F,O,822

CC(=O)OCC=CC(=O)CC1CC1:

ion formed,atom,proton affinity (kJ/mol)
CC(=O)OCC=CC(=[OH+])CC1CC1,O,902

CC(=O)OCC=CC(=O)CC=O:

ion formed,atom,proton affinity (kJ/mol)
CC(=[OH+])OCC=CC(=O)CC=O,O,891
CC(=O)OCC=CC(=[OH+])CC=O,O,890

CC(=O)OCC=CC(=O)CCN:

ion formed,atom,proton affinity (kJ/mol)
CC(=O)OCC=CC(=O)CC[NH3+],N,976
CC(=[OH+])OCC=CC(=O)CCN,O,896